Effects of one substituent (calculated, isolated molecules, 298.15 K, machine-learned potential, ±2 kJ/mol)

Addition of hydrogen cyanide to the carbonyl group with C#N:

| substituent | molecule | product | reaction enthalpy (kJ/mol) |
| --- | --- | --- | --- |
| methoxy | COC(CC=O)CCCO | COC(CCCO)CC(O)C#N | -62.9 |
| fluoromethyl | O=CCC(CF)CCCO | N#CC(O)CC(CF)CCCO | -44.0 |
| H | O=CCCCCCO | N#CC(O)CCCCCO | -51.9 |
| cyanomethyl | N#CCC(CC=O)CCCO | N#CCC(CCCO)CC(O)C#N | -45.5 |
| methoxymethyl | COCC(CC=O)CCCO | COCC(CCCO)CC(O)C#N | -70.6 |
| trimethylsilyl | C[Si](C)(C)C(CC=O)CCCO | C[Si](C)(C)C(CCCO)CC(O)C#N | -50.1 |

Bond dissociation enthalpy:

| substituent | molecule | product | bond dissociation enthalpy (kJ/mol) |
| --- | --- | --- | --- |
| aminomethyl | NCCC(O)CCl | NCCC(O)[CH]Cl + [H] | 413.4 |
| methoxycarbonyl | COC(=O)CC(O)CCl | COC(=O)CC(O)[CH]Cl + [H] | 415.0 |
| tert-butyl | CC(C)(C)CC(O)CCl | CC(C)(C)CC(O)[CH]Cl + [H] | 416.4 |
| cyclopropyl | OC(CCl)CC1CC1 | OC([CH]Cl)CC1CC1 + [H] | 415.6 |
| nitro | O=[N+]([O-])CC(O)CCl | O=[N+]([O-])CC(O)[CH]Cl + [H] | 414.2 |
| chloro | OC(CCl)CCl | OC([CH]Cl)CCl + [H] | 414.2 |
| dimethylamino | CN(C)CC(O)CCl | CN(C)CC(O)[CH]Cl + [H] | 413.2 |
| trifluoromethyl | OC(CCl)CC(F)(F)F | OC([CH]Cl)CC(F)(F)F + [H] | 416.7 |

| substituent | molecule | product | bond dissociation enthalpy (kJ/mol) |
| --- | --- | --- | --- |
| acetoxy | CC(=O)OCCCCC=O | [CH2]COC(C)=O + [CH2]CC=O | 376.6 |
| ethynyl | C#CCCCCC=O | C#CC[CH2] + [CH2]CC=O | 377.5 |
| methyl | CCCCCC=O | [CH2]CC + [CH2]CC=O | 371.6 |
| formyl | O=CCCCCC=O | [CH2]CC=O + [CH2]CC=O | 371.6 |
| bromo | O=CCCCCBr | [CH2]CC=O + [CH2]CBr | 365.9 |
| carboxy | O=CCCCCC(=O)O | [CH2]CC=O + [CH2]CC(=O)O | 374.0 |
| carbamoyl | NC(=O)CCCCC=O | [CH2]CC(N)=O + [CH2]CC=O | 380.2 |
| methylsulfonyl | CS(=O)(=O)CCCCC=O | [CH2]CS(C)(=O)=O + [CH2]CC=O | 372.4 |